Bond lengths and angles of CC(=O)Oc1nc(N(C)C)co1, calculated (isolated molecules, atoms numbered as in the SMILES, hydrogens last)

{"bond": "C1-C2", "length_angstrom": 1.493}
{"bond": "C2=O3", "length_angstrom": 1.192}
{"bond": "C2-O4", "length_angstrom": 1.385}
{"bond": "O4-C5", "length_angstrom": 1.350}
{"bond": "C5:N6", "length_angstrom": 1.283}
{"bond": "N6:C7", "length_angstrom": 1.394}
{"bond": "C7-N8", "length_angstrom": 1.381}
{"bond": "N8-C9", "length_angstrom": 1.446}
{"bond": "N8-C10", "length_angstrom": 1.455}
{"bond": "C7:C11", "length_angstrom": 1.359}
{"bond": "C11:O12", "length_angstrom": 1.387}
{"bond": "O12:C5", "length_angstrom": 1.330}

{"angle": "C1-C2-O3", "value_degrees": 127.9}
{"angle": "C1-C2-O4", "value_degrees": 109.7}
{"angle": "O3-C2-O4", "value_degrees": 122.4}
{"angle": "C2-O4-C5", "value_degrees": 115.0}
{"angle": "O4-C5-N6", "value_degrees": 126.5}
{"angle": "O4-C5-O12", "value_degrees": 116.5}
{"angle": "N6-C5-O12", "value_degrees": 117.0}
{"angle": "C5-N6-C7", "value_degrees": 103.1}
{"angle": "N6-C7-N8", "value_degrees": 120.7}
{"angle": "N6-C7-C11", "value_degrees": 109.2}
{"angle": "N8-C7-C11", "value_degrees": 130.0}
{"angle": "C7-N8-C9", "value_degrees": 113.4}
{"angle": "C7-N8-C10", "value_degrees": 115.0}
{"angle": "C9-N8-C10", "value_degrees": 113.7}